# Reaction enthalpies from bond strengths, computed (isolated molecules, 298.15 K, bond dissociation enthalpies in kJ/mol, machine-learned potential, ±2 kJ/mol)

COC(=O)COC(=O)Cc1ccccc1 + methane, C -> methyl acetate, COC(C)=O + COC(=O)Cc1ccccc1; broken C-C in COC(=O)COC(=O)Cc1ccccc1 382.7, C-H in methane, C 438.0; formed C-C in methyl acetate, COC(C)=O 395.3, C-H in COC(=O)Cc1ccccc1 416.2; ΔH 820.7 - 811.5 = 9.2 kJ/mol

CC(N)CCS + hydrogen chloride, Cl -> CC(Cl)CCS + ammonia, N; broken C-N in CC(N)CCS 362.0, Cl-H in hydrogen chloride, Cl 431.1; formed C-Cl in CC(Cl)CCS 360.6, N-H in ammonia, N 448.6; ΔH 793.1 - 809.2 = -16.1 kJ/mol